**Geometry (computed, gas phase, Å, at the energy minimum)**

23
C6H5N7O4S
C -3.849 -1.991 -0.437
N -1.452 0.814 -0.426
C -1.887 -0.478 -0.293
H 5.080 0.273 1.889
H -2.108 1.533 -0.683
N 1.825 1.519 0.111
H -2.274 -2.830 0.035
N 0.893 0.553 0.089
C 3.208 1.309 0.423
N -5.700 -0.922 -1.007
C 4.772 -0.280 1.006
H 4.779 -1.346 1.191
O 3.405 0.035 0.683
C -0.162 1.262 -0.243
N 1.368 2.731 -0.187
O -3.205 -3.096 -0.111
C -3.308 -0.720 -0.546
N -5.184 -2.058 -0.702
O -1.148 -1.399 0.018
N 0.101 2.589 -0.416
H 5.417 -0.024 0.170
O 3.996 2.202 0.426
S -4.569 0.325 -0.990

Structure: COC(=O)n1nnc(NC(=O)c2snnc2O)n1

26
C12H13N
C 0.436 1.105 -0.976
C 0.417 -2.488 0.246
H 2.542 1.774 -0.480
C -0.948 -2.779 0.300
H -1.111 2.282 0.006
C 0.785 3.188 -0.577
C 1.431 1.644 1.288
H 1.916 -1.031 -0.182
H 1.228 3.586 -1.488
H -1.073 2.612 -1.741
C -0.473 2.347 -0.874
N -1.393 -4.023 0.765
H 1.271 1.272 3.519
C -1.408 -0.528 -0.449
C -1.856 -1.782 -0.051
C -0.050 -0.233 -0.515
H 0.822 1.033 -1.996
C 0.853 -1.235 -0.157
H 0.709 3.973 0.169
C 1.344 1.451 2.475
H -0.734 -4.770 0.622
H -2.919 -1.987 -0.004
H -2.305 -4.280 0.428
H -2.134 0.230 -0.713
H 1.136 -3.245 0.531
C 1.513 1.884 -0.145

Structure: C#C[C@@H]1CC[C@@H]1c1ccc(N)cc1

34
C11H16N6O
N -2.465 4.224 -1.231
C -3.641 3.075 0.171
N 0.001 1.097 -0.120
O 0.228 1.962 -1.199
N 1.497 -3.040 -1.386
C 1.720 -3.161 1.037
H 2.001 -1.300 2.146
H 0.337 4.904 0.441
N -0.115 -5.871 -0.230
N -2.359 2.633 0.269
C 0.614 3.863 0.285
H -1.026 -2.788 0.815
H -1.976 1.866 0.793
N -3.733 4.033 -0.711
H 2.696 -3.624 0.895
H 0.890 -3.162 -2.187
C -0.326 -2.383 0.085
C 0.386 -1.135 0.663
H -0.882 -2.172 -0.828
C 0.793 -3.400 -0.159
H 2.551 -1.249 0.478
H 0.426 3.310 1.203
H -4.456 2.677 0.748
H 0.003 3.851 -1.778
C -1.666 3.376 -0.637
C 0.521 -0.044 -0.344
H 1.071 -0.236 -1.263
C -0.194 3.291 -0.866
H 2.297 -3.645 -1.524
H -0.188 -0.742 1.501
C 0.278 -4.783 -0.185
H 1.265 -3.598 1.926
C 1.776 -1.637 1.137
H 1.675 3.808 0.052

Structure: C[C@@H](O/N=C/[C@@H]1CC[C@@](N)(C#N)C1)c1nnc[nH]1

34
C11H16N6O
C -2.389 -2.022 -0.881
N -0.262 3.522 2.471
C -0.252 -1.592 -1.883
H 3.693 3.044 1.657
C 0.016 -2.257 -0.517
H 0.469 -0.813 -2.120
C 3.572 1.966 1.720
N -2.824 -0.901 -4.168
H -2.590 0.657 -1.093
N -1.645 0.297 -1.170
N 1.368 -0.362 0.099
N -0.152 1.864 1.033
H 3.452 1.702 2.768
C -2.314 -0.971 -3.131
H -1.533 -3.251 0.708
C -1.358 -2.300 0.210
H -1.144 0.939 -1.775
H -0.216 -2.340 -2.673
N 1.067 3.188 2.286
O 2.261 0.115 1.061
H -2.605 -2.927 -1.450
H 4.455 1.473 1.320
H -2.033 2.708 1.642
H 1.412 -2.073 1.223
C 2.359 1.540 0.930
C 1.026 -1.564 0.342
H 2.490 1.762 -0.131
C -1.677 -1.026 -1.801
H -1.397 -1.516 0.965
C -0.960 2.715 1.718
C 1.109 2.199 1.429
H -0.435 1.130 0.393
H -3.332 -1.630 -0.502
H 0.366 -3.277 -0.679

Structure: C[C@@H](O/N=C/[C@H]1CC[C@](N)(C#N)C1)c1nnc[nH]1

34
C11H16N6O
C 2.421 -1.914 -3.224
H -1.461 -3.780 0.315
C -0.940 2.854 2.151
H 0.621 -0.766 -2.960
H 2.983 -1.323 -3.924
C 0.847 -2.574 -1.908
N 2.295 2.636 3.491
N 1.809 -3.457 -1.840
H -0.963 3.942 2.117
N -0.927 -0.370 -1.334
C -1.216 0.704 -0.705
H -1.270 -2.739 -1.903
C 0.408 2.296 1.686
C -1.947 2.191 1.205
H 0.839 0.320 0.843
C -0.490 -3.758 -0.172
H 1.617 2.508 0.052
N 1.181 -1.582 -2.777
H -2.911 2.047 1.688
N 2.820 -3.034 -2.685
H -1.394 1.559 -1.346
H -1.108 2.546 3.183
N 0.759 2.909 0.409
H 0.036 0.304 2.409
C -1.310 0.847 0.782
O -0.691 -1.425 -0.442
C -0.458 -2.635 -1.180
C 0.086 0.819 1.450
H 0.921 3.902 0.528
H -0.308 -4.706 -0.670
H -2.109 2.820 0.331
C 1.458 2.475 2.708
H -1.886 -0.001 1.149
H 0.289 -3.615 0.573

Structure: C[C@@H](O/N=C\[C@@H]1CC[C@@](N)(C#N)C1)c1nnc[nH]1

36
C13H17N5O
N 0.882 0.457 0.036
H 0.451 -2.300 -1.614
C 2.545 -1.311 0.018
H 3.277 1.123 0.964
C 4.435 -1.104 1.589
H -3.924 -0.765 1.248
H 6.654 -1.515 1.798
H -4.784 2.628 -2.144
C -3.244 1.621 -1.033
H 0.755 0.298 2.152
C -4.085 -0.011 0.492
C 3.008 -0.840 1.402
N -5.613 1.245 -0.873
N 1.282 -0.837 -2.651
C 1.320 0.837 1.384
H 2.449 -1.389 2.166
O -1.466 -0.479 1.325
C -2.995 0.653 -0.065
H -0.463 2.025 -0.065
H -6.225 -0.187 0.468
C 5.615 -1.323 1.690
C 1.073 -0.972 -0.205
H 0.472 -1.572 0.492
H -2.446 2.174 -1.506
N 0.551 -1.301 -1.523
H 3.170 -0.810 -0.723
H 2.689 -2.389 -0.081
H -0.604 0.858 -1.368
C -5.360 0.316 0.056
C -0.435 0.955 -0.296
H 2.283 -0.888 -2.490
H 1.133 1.904 1.505
H 1.060 0.141 -2.776
C -4.563 1.879 -1.396
C -1.615 0.301 0.408
N 2.720 0.578 1.614

Structure: C#C[C@@H]1C[C@H](NN)N(CC(=O)c2ccncc2)CN1